Computed electron affinities of radicals (isolated molecules, 298.15 K, ±1.9 kJ/mol)

radical	anion	electron affinity (kJ/mol)
CC(C[NH])C(F)F	CC(C[NH-])C(F)F	109
[NH]CC1CCCC1Br	[NH-]CC1CCCC1Br	110
CCCC[O]	CCCC[O-]	173
[O]C1C=CC1	[O-]C1C=CC1	194
FC(F)(F)OC=C[S]	FC(F)(F)OC=C[S-]	241
Cc1ccnnc1[S]	Cc1ccnnc1[S-]	280
COCC(C)(C)C([O])=O	COCC(C)(C)C(=O)[O-]	338